**Bond dissociation enthalpy by substituent, calculated (isolated molecules, 298.15 K, machine-learned potential, ±2 kJ/mol)**

substituent: molecule; product; bond dissociation enthalpy (kJ/mol)
hydroxy: C#CCNc1cccc(O)c1; C#CCNc1cc[c]c(O)c1 + [H]; 478
acetamido: C#CCNc1cccc(NC(C)=O)c1; C#CCNc1cc[c]c(NC(C)=O)c1 + [H]; 477
cyclopropyl: C#CCNc1cccc(C2CC2)c1; C#CCNc1cc[c]c(C2CC2)c1 + [H]; 473
hydroxymethyl: C#CCNc1cccc(CO)c1; C#CCNc1cc[c]c(CO)c1 + [H]; 476
acetyl: C#CCNc1cccc(C(C)=O)c1; C#CCNc1cc[c]c(C(C)=O)c1 + [H]; 472
acetoxy: C#CCNc1cccc(OC(C)=O)c1; C#CCNc1cc[c]c(OC(C)=O)c1 + [H]; 480
trifluoromethyl: C#CCNc1cccc(C(F)(F)F)c1; C#CCNc1cc[c]c(C(F)(F)F)c1 + [H]; 482
ethynyl: C#CCNc1cccc(C#C)c1; C#CCNc1cc[c]c(C#C)c1 + [H]; 481
bromo: C#CCNc1cccc(Br)c1; C#CCNc1cc[c]c(Br)c1 + [H]; 481
methoxy: C#CCNc1cccc(OC)c1; C#CCNc1cc[c]c(OC)c1 + [H]; 475
methoxycarbonyl: C#CCNc1cccc(C(=O)OC)c1; C#CCNc1cc[c]c(C(=O)OC)c1 + [H]; 480
nitro: C#CCNc1cccc([N+](=O)[O-])c1; C#CCNc1cc[c]c([N+](=O)[O-])c1 + [H]; 487